Geometry, computed (isolated molecules, Å, at the energy minimum)

**O=C(N[C@H]1CCCSC1)[C@H]1CC[C@]2(Cl)CSC[C@@]12/C=N/O, C14H21ClN2O2S2**

Rotational constants (GHz): 0.460, 0.152, 0.139

42
O=C(N[C@H]1CCCSC1)[C@H]1CC[C@]2(Cl)CSC[C@@]12/C=N/O C14H21ClN2O2S2
H -0.1619 -3.3125 4.2454
H -1.8292 -0.3258 -0.1894
C 0.8308 -0.7676 -0.5361
S -1.4031 -3.4707 2.2087
H -2.2516 2.1244 -1.8776
H 1.9964 -2.4876 3.0013
C -1.9241 1.6871 -0.9347
H 0.4896 -0.9107 4.1515
N -0.4200 1.4263 -3.7802
C -1.5743 0.1923 -1.1114
O 2.0499 -0.6869 -0.6029
N 0.2191 -1.7023 0.2245
H 1.8949 -2.8263 0.5961
H 2.1225 1.6038 -0.1561
H -2.1575 -0.2556 -1.9123
C 1.7806 2.0909 -1.0592
C -0.7273 -2.5976 3.6439
H 0.5659 3.1052 -3.1398
C -0.0481 0.1050 -1.4235
H -2.6940 1.8541 -0.1860
H -0.7773 -1.6848 0.3547
H -0.6471 4.3171 0.2443
H -1.5893 -2.2770 4.2267
C 0.1439 -1.4149 3.2465
O -0.4913 2.1295 -4.9897
H -0.0635 -4.3378 0.4689
S 1.5271 3.8880 -0.7411
H 2.5329 1.9761 -1.8353
C -0.5916 2.2953 -0.5512
C 0.1756 -3.8211 1.3972
C -0.2998 3.7755 -0.6304
H 0.0855 -0.3314 -2.4126
C 1.3525 -1.8280 2.4121
H -0.4596 -0.6940 2.6918
H 0.7572 -4.4944 2.0277
C 0.4048 1.5853 -1.4956
H -0.7572 4.1977 -1.5258
C 0.1820 2.1166 -2.8973
H -0.9221 1.5002 -5.5725
H 1.9435 -0.9510 2.1479
Cl -0.2418 1.7638 1.1522
C 0.9772 -2.5564 1.1192

**O=C(N[C@H]1CCCSC1)[C@H]1CC[C@]2(Cl)CSC[C@@]12/C=N\O, C14H21ClN2O2S2**

Rotational constants (GHz): 0.437, 0.140, 0.135

42
O=C(N[C@H]1CCCSC1)[C@H]1CC[C@]2(Cl)CSC[C@@]12/C=N\O C14H21ClN2O2S2
H 2.5483 -1.9989 1.8580
H 1.3227 -1.1087 -3.1571
N 0.0176 0.9108 -0.1531
C -1.4856 -1.7356 -0.5716
C -0.1475 -2.1533 0.0395
S -1.9202 4.3007 -1.2293
C 0.4205 0.2338 0.9528
H -1.9843 -0.9853 0.0336
C 1.4638 -1.9190 1.8891
H 1.4308 3.0139 -1.0329
H -0.7906 2.4245 -2.2080
H -0.8953 2.4585 0.8439
H 0.1875 0.4810 -1.0493
H 0.6762 -3.6970 2.9298
H 0.0148 4.8986 0.9136
C 0.5376 4.6932 -0.0223
H -0.8802 -4.9351 0.2681
C 0.5729 -3.0075 -0.9887
H 1.7040 -1.0424 -0.0917
H 1.4628 5.2736 -0.0136
H 1.3536 -4.0336 1.3342
H -2.0996 -4.5213 1.4884
Cl -1.5180 -2.0436 2.3969
H 1.1938 -1.3433 2.7715
H 0.1885 4.9864 -2.1364
C -0.5375 -3.0358 1.2418
O 0.8926 -1.2309 -2.3073
C 0.9142 -1.1784 0.6451
C -0.3616 2.3120 -0.0954
C 0.8742 3.2091 -0.1094
H 1.5121 2.9170 0.7248
S -2.4595 -3.2929 -0.5757
H 0.7156 -4.0694 -0.8336
C -0.3264 5.1504 -1.1871
H -1.3981 -1.3944 -1.5981
C 0.7910 -3.3053 1.9223
C -1.2992 2.6077 -1.2563
C -1.4514 -4.1219 0.7146
H -0.5637 6.2107 -1.1144
N 1.0778 -2.6148 -2.0931
O 0.4210 0.7255 2.0666
H -2.1750 1.9610 -1.2100

**O=C(N[C@H]1CCCSC1)N[C@@H]1CCCCN1C(F)F, C12H21F2N3OS**

Rotational constants (GHz): 0.519, 0.262, 0.210

40
O=C(N[C@H]1CCCSC1)N[C@@H]1CCCCN1C(F)F C12H21F2N3OS
H -2.7668 2.8253 0.9401
N -0.3318 -1.3105 0.7743
H 1.5200 -1.4317 -1.6624
H 2.2375 -3.3041 1.7408
H 3.1387 -2.1076 -1.8123
O -1.0640 -1.0728 2.9170
C -2.0497 3.0294 -1.0785
H 1.7181 -1.7855 2.4746
C -0.2708 1.5586 0.7245
H -0.4477 -3.0898 -0.9152
H -2.1890 4.4374 0.5564
C 2.2512 -2.0850 -1.1831
C 1.6710 -3.4766 -0.9964
F 0.9304 2.7531 -1.8350
S 2.7746 -1.3637 0.4090
H 1.6585 1.1495 -0.8904
H 1.5235 -3.9380 -1.9741
C 0.3378 -2.5723 1.0163
H -0.5693 3.2269 2.0475
C -1.6695 1.5697 -1.3059
H -1.3707 3.6751 -1.6358
F 0.7121 0.7445 -2.6099
H -0.1586 -0.7989 -0.0789
H 0.0680 -4.4706 0.0257
N -1.1683 0.7235 1.5103
H -2.4241 0.9198 -0.8619
N -0.3861 1.2021 -0.6924
H 2.3952 -4.0951 -0.4631
C 0.3376 -3.4509 -0.2492
C -0.8462 -0.6012 1.8130
H -0.2289 -3.0642 1.8052
H 0.7726 1.3696 0.9999
H -3.0554 3.1943 -1.4673
C -0.6184 3.0245 0.9760
H 0.1462 3.6358 0.4944
C -1.9898 3.3767 0.4057
C 0.7671 1.4402 -1.4432
H -1.5020 1.1747 2.3480
H -1.6080 1.3348 -2.3660
C 1.7550 -2.3472 1.5424

**O=C(N[C@H]1CCCSC1)c1cc2c(s1)CCCC2, C14H19NOS2**

Rotational constants (GHz): 0.846, 0.157, 0.143

37
O=C(N[C@H]1CCCSC1)c1cc2c(s1)CCCC2 C14H19NOS2
C 0.1250 -3.7480 -1.6243
O -2.4191 -0.2584 -1.1756
H -2.9082 -2.5757 -0.4009
H -1.6243 2.2888 -1.0568
C 1.0785 2.2706 0.9176
H 3.1248 2.3222 1.5437
H -2.2662 -4.7839 0.5129
N -1.1655 -1.6280 0.1190
H 0.4166 -4.1014 -2.6153
H -0.3166 -1.7481 0.6498
H 3.1571 4.8742 1.6433
H 0.5931 4.5592 -1.1495
H -1.5137 -2.5665 -2.3918
C -1.4790 -0.4184 -0.4107
C -1.7084 -3.8892 0.7912
S 0.0189 -4.3371 1.0862
H -1.9560 -4.2062 -1.9368
C -0.6227 0.7190 -0.0021
H 2.9235 4.2083 0.0333
C 0.1605 2.9075 0.1241
H 0.7444 -2.8772 -1.4007
H 1.9971 3.0292 2.6854
H 0.6497 5.1236 1.8430
H -2.0962 -3.5204 1.7396
S 0.7552 0.5861 1.0286
H 1.4714 -5.1041 -0.5958
H -0.7782 4.8123 -0.0905
C 2.2242 2.9328 1.6202
C 1.1452 5.0769 0.8695
C -1.8539 -2.8337 -0.2974
H -0.1535 -5.7457 -0.8380
C 2.4601 4.3173 1.0171
C -0.8094 2.0119 -0.4042
C 0.4145 -4.8421 -0.6065
H 1.3320 6.1034 0.5546
C 0.2249 4.3858 -0.1343
C -1.3460 -3.3450 -1.6479

**O=C(N[C@H]1CCCSC1)c1nnc[nH]1, C8H12N4OS**

Rotational constants (GHz): 1.272, 0.331, 0.300

26
O=C(N[C@H]1CCCSC1)c1nnc[nH]1 C8H12N4OS
H 2.6655 -2.8989 -0.3875
H -1.7976 -0.6581 -1.1903
C 1.6240 -1.2446 -1.3274
C -0.5327 2.1796 1.3226
H -1.2119 -3.0375 -0.9201
N 0.1437 1.8373 2.3891
H -0.0345 -0.2366 1.1134
H -1.3556 3.9869 0.6425
C -0.9543 -2.3221 -0.1385
H -1.7334 -2.3478 0.6218
N -0.5878 0.0340 0.3120
C -0.3137 3.9442 2.5214
N 0.2848 2.9697 3.1612
H -0.3819 4.9616 2.8613
H 0.2435 0.1425 -2.2434
N -0.8439 3.4972 1.3560
C -0.9330 1.3230 0.1840
H -0.0594 -1.5429 -2.6381
O -1.5340 1.8096 -0.7663
C 0.2349 -0.8663 -1.8306
S 0.5706 -2.8488 0.6752
C 1.6690 -2.6515 -0.7491
C -0.8403 -0.9294 -0.7436
H 1.3930 -3.3894 -1.5055
H 2.3344 -1.1783 -2.1538
H 1.9504 -0.5334 -0.5664